Distorted molecules: calculated positions (Å) and forces (eV/Å, ±0.009); atoms in the order of the SMILES, hydrogens last

## N#CCC[C@H](Cl)c1ccc(F)cc1

Energy above the relaxed shape: 7.735 eV

22
positions, forces
N -0.373 1.047 -3.328 -13.106 -10.360 -23.997
C 0.066 1.396 -2.494 10.446 9.065 19.194
C 0.745 1.906 -1.470 7.229 -1.195 6.362
C -0.014 2.198 -0.202 -7.197 -1.748 -7.275
C -1.186 0.993 -0.004 7.806 2.424 5.715
Cl -2.051 1.573 1.279 -3.066 2.352 4.114
C -0.658 -0.279 0.483 2.774 0.086 -1.196
C -0.725 -1.229 -0.450 3.746 -5.333 1.107
C 0.257 -2.453 -0.181 -4.406 0.429 -1.651
C 0.752 -2.579 1.050 2.478 -4.109 -1.016
F 1.512 -3.714 1.498 -1.631 1.540 -1.247
C 0.841 -1.549 1.879 2.816 -2.691 3.658
C 0.327 -0.450 1.552 -4.689 9.390 1.022
H 1.630 2.589 -1.648 -1.525 -0.441 -0.378
H 1.549 0.800 -1.126 -2.208 2.879 -0.793
H 0.431 2.364 0.617 3.843 0.592 5.919
H -0.716 3.078 -0.334 0.894 -0.690 -0.175
H -1.872 0.939 -0.639 -4.592 -0.776 -6.548
H -1.359 -1.290 -1.298 -0.249 0.289 -0.651
H 0.113 -3.368 -0.749 0.364 0.363 -0.391
H 1.381 -1.671 2.783 0.482 -0.017 0.608
H 0.408 0.446 2.378 -0.208 -2.048 -2.379

## NCc1cccc(/C=C/[C@H]2CO2)c1

Energy above the relaxed shape: 4.950 eV

26
positions, forces
N 0.840 2.558 2.445 -5.097 5.820 -2.474
C 1.093 2.999 1.032 1.385 1.673 0.417
C 1.250 1.796 0.119 -2.777 3.855 5.477
C 2.012 1.750 -0.848 10.681 1.168 -10.114
C 2.232 0.588 -1.850 -1.023 4.939 4.284
C 1.395 -0.406 -1.683 -1.806 4.733 5.232
C 0.432 -0.263 -0.625 -0.510 -5.595 -2.639
C -0.525 -1.451 -0.506 4.378 1.674 -3.046
C -1.441 -1.629 0.352 -1.902 3.879 5.366
C -2.257 -2.744 0.400 -4.545 -6.025 -0.245
C -3.319 -3.140 -0.741 2.859 -0.910 2.842
O -2.002 -3.856 -0.536 -1.528 1.839 -0.150
C 0.494 0.727 0.211 -7.201 -0.724 5.320
H 0.664 3.500 2.954 0.821 -2.743 -0.529
H 1.531 2.031 2.759 3.887 -2.315 2.015
H 0.241 3.764 0.678 1.805 -1.904 0.809
H 2.148 3.589 0.993 -2.385 -1.022 -0.232
H 2.813 2.635 -1.028 -1.958 -1.853 0.367
H 2.959 0.683 -2.566 1.547 0.152 -1.524
H 1.466 -1.097 -2.305 -0.129 -6.679 -4.950
H -0.296 -2.261 -1.199 -0.287 0.229 -0.032
H -1.619 -0.827 1.272 0.370 -1.989 -2.571
H -2.577 -3.243 1.377 0.673 1.308 -1.103
H -4.208 -3.781 -0.568 0.794 0.730 0.034
H -3.285 -2.424 -1.512 -0.157 0.389 -1.106
H -0.402 0.836 0.998 2.102 -0.629 -1.450

## CC#C[C@H]1C(=O)OC[C@@H]1C

Energy above the relaxed shape: 1.230 eV

20
positions, forces
C 2.665 2.578 -0.715 0.013 0.000 0.031
C 1.821 1.447 -0.344 0.000 -0.007 0.027
C 1.136 0.512 -0.013 -0.022 -0.017 0.028
C 0.280 -0.594 0.380 -0.332 -0.044 -0.572
C 0.216 -0.826 1.890 -12.878 -2.329 -13.054
O 0.968 -0.683 2.608 14.618 2.818 13.812
O -1.020 -1.292 2.203 -1.393 -0.423 -0.262
C -1.827 -1.399 1.021 0.054 -0.046 0.200
C -1.197 -0.457 0.004 0.060 -0.034 -0.074
C -1.521 -0.786 -1.437 -0.012 0.049 -0.012
H 2.965 3.133 0.173 0.001 -0.004 -0.015
H 3.564 2.237 -1.224 0.005 -0.001 -0.008
H 2.133 3.257 -1.377 -0.011 0.016 -0.020
H 0.665 -1.530 -0.046 -0.013 0.023 -0.009
H -2.845 -1.137 1.291 -0.040 0.007 -0.035
H -1.800 -2.434 0.671 -0.024 0.005 -0.035
H -1.504 0.564 0.234 -0.008 0.024 0.001
H -1.215 -1.805 -1.677 0.004 -0.017 0.001
H -2.589 -0.697 -1.631 -0.009 -0.009 -0.009
H -0.998 -0.108 -2.110 -0.012 -0.011 0.006

## CSCN(C=O)CC(F)(F)F

Energy above the relaxed shape: 0.256 eV

19
positions, forces
C 1.063 2.499 -0.814 -1.398 1.612 -1.245
S -0.692 2.022 -0.895 0.267 0.143 -0.740
C -0.756 0.939 0.509 1.107 -0.174 0.611
N 0.072 -0.264 0.417 -0.923 -0.159 -1.496
C 1.254 -0.325 1.047 0.051 -1.619 0.731
O 1.637 0.457 1.866 0.729 1.185 0.597
C -0.255 -1.264 -0.585 -0.554 0.436 -0.055
C -1.224 -2.289 -0.049 -1.669 -0.577 0.933
F -1.577 -3.202 -0.960 0.343 0.393 -0.176
F -2.407 -1.734 0.392 1.226 -0.123 -0.476
F -0.735 -2.971 0.997 0.192 0.364 -0.218
H 1.191 3.031 0.096 0.399 0.309 0.790
H 1.698 1.665 -0.887 0.808 -0.962 -0.146
H 1.225 3.224 -1.660 -0.091 -0.898 0.756
H -1.771 0.662 0.660 -0.846 -0.207 0.068
H -0.388 1.469 1.383 -0.073 -0.015 0.098
H 1.757 -1.299 0.886 0.151 0.295 -0.318
H -0.726 -0.766 -1.442 0.125 -0.164 0.140
H 0.610 -1.818 -0.944 0.156 0.163 0.143

## CC(=O)ON[C@H](C)C(=O)O

Energy above the relaxed shape: 0.598 eV

19
positions, forces
C 1.144 2.261 -2.212 1.749 -1.308 9.854
C 0.838 0.812 -1.776 -0.078 0.684 -1.187
O 0.448 -0.018 -2.553 -0.077 -0.359 0.089
O 1.047 0.558 -0.465 0.100 0.551 -0.210
N 0.784 -0.819 -0.115 -0.029 -0.041 -0.073
C 0.013 -0.768 1.111 0.023 0.019 0.016
C -0.285 -2.201 1.535 0.031 -0.023 -0.019
C -1.287 -0.007 0.946 -0.038 0.018 -0.012
O -1.881 0.124 -0.090 0.012 -0.005 0.015
O -1.731 0.483 2.120 -0.003 0.001 -0.013
H 2.204 2.442 -1.839 -1.141 -0.035 -0.964
H 0.989 2.420 -3.140 -1.053 0.974 -6.202
H 0.542 2.898 -1.486 0.506 -0.490 -1.311
H 0.186 -1.142 -0.881 0.018 0.003 0.004
H 0.612 -0.272 1.874 -0.007 0.001 -0.007
H -0.867 -2.710 0.767 -0.001 0.005 0.005
H -0.851 -2.210 2.463 -0.005 0.006 0.011
H 0.649 -2.739 1.679 -0.024 0.010 -0.004
H -2.578 0.910 1.937 0.015 -0.010 0.004

## O=COCc1ccncc1

Energy above the relaxed shape: 5.810 eV

17
positions, forces
O -1.916 1.894 -0.152 1.372 3.595 1.335
C -2.431 0.945 -0.549 -1.376 -4.475 -1.192
O -2.211 -0.353 -0.047 -0.416 3.923 -1.244
C -1.252 -0.114 0.954 -2.440 -4.454 3.057
C 0.059 -0.283 0.574 -1.317 12.107 -0.758
C 0.660 0.865 0.028 5.540 3.280 0.019
C 2.197 0.822 -0.609 -5.818 -2.188 2.210
N 2.770 -0.342 -0.893 -2.485 -0.973 1.640
C 1.911 -1.393 -0.495 1.971 -1.073 -1.354
C 0.583 -1.257 0.102 8.327 -17.679 -5.080
H -3.089 0.896 -1.367 -1.144 -0.129 -1.144
H -1.434 -1.017 1.468 -0.364 -1.001 1.799
H -1.301 0.656 1.638 -1.243 1.965 0.773
H 0.320 1.923 0.293 0.425 -1.754 -0.534
H 2.670 1.734 -0.706 0.947 1.629 -0.602
H 2.460 -2.494 -0.744 -2.161 3.114 0.836
H 0.246 -2.546 0.181 0.182 4.115 0.239